Reaction enthalpies from bond strengths, calculated (gas phase, 298.15 K, bond dissociation enthalpies in kJ/mol, from a machine-learned potential, ±2 kJ/mol)

CC(=O)CC(=O)NCC1CC1 + Cl -> CC(=O)CC(=O)Cl + NCC1CC1
Broken: C-N in CC(=O)CC(=O)NCC1CC1 415.2, Cl-H in Cl 431.1
Formed: C-Cl in CC(=O)CC(=O)Cl 347.3, N-H in NCC1CC1 417.1
ΔH = 846.3 - 764.4 = 81.9 kJ/mol

CC(=O)CC(=O)NCCl + N -> CC(N)=O + CC(=O)NCCl
Broken: C-C in CC(=O)CC(=O)NCCl 344.9, N-H in N 448.6
Formed: C-N in CC(N)=O 410.2, C-H in CC(=O)NCCl 413.8
ΔH = 793.5 - 824.0 = -30.5 kJ/mol